Computed electron affinities of radicals (isolated molecules, 298.15 K, ±0.5 kcal/mol)

radical	anion	electron affinity (kcal/mol)
CC(=O)c1nc(C[O])c[nH]1	CC(=O)c1nc(C[O-])c[nH]1	51.0
[CH2]C(=O)c1nc(CO)c[nH]1	[CH2-]C(=O)c1nc(CO)c[nH]1	55.2
CC(=O)C1=NC(CO)=C[N]1	CC(=O)c1nc(CO)c[n-]1	77.1